## Electron affinities of radicals (computed, isolated molecules, 298.15 K, ±0.5 kcal/mol)

radical: anion | electron affinity (kcal/mol)
- CC(=O)COC(=O)[C](N)C1CC1: CC(=O)COC(=O)[C-](N)C1CC1 | 31.9
- [S]N1CCOC(c2ccccc2)C1: [S-]N1CCOC(c2ccccc2)C1 | 36.1
- CC(=O)COC(=O)C([NH])C1CC1: CC(=O)COC(=O)C([NH-])C1CC1 | 39.7
- CC(=O)[CH]OC(=O)C(N)C1CC1: CC(=O)[CH-]OC(=O)C(N)C1CC1 | 46.1
- [CH2]C(=O)COC(=O)C(N)C1CC1: [CH2-]C(=O)COC(=O)C(N)C1CC1 | 53.2
- [NH]c1ccncc1Br: [NH-]c1ccncc1Br | 60.5